A relaxed molecule: calculated positions (Å); atoms in the order of the SMILES, hydrogens last

**O=C(CF)C(=O)CB(O)O**

atom x y z
O1 0.046 1.738 -0.266
C2 0.702 1.021 0.455
C3 1.552 1.548 1.584
F4 1.510 2.913 1.608
C5 0.705 -0.506 0.300
O6 1.187 -1.149 1.208
C7 0.112 -1.082 -0.941
B8 -1.483 -1.017 -0.996
O9 -2.143 -2.196 -1.118
O10 -2.179 0.143 -0.950
H11 2.582 1.213 1.455
H12 1.181 1.148 2.528
H13 0.477 -0.503 -1.795
H14 0.443 -2.113 -1.027
H15 -3.093 -2.067 -1.168
H16 -1.601 0.912 -0.878

Bonds of each atom but hydrogen, with their lengths:
O1: C2 1.210
C2: O1 1.210, C3 1.508, C5 1.535
C3: C2 1.508, F4 1.366, H11 1.091, H12 1.090
F4: C3 1.366
C5: C2 1.535, O6 1.213, C7 1.491
O6: C5 1.213
C7: C5 1.491, B8 1.597, H13 1.094, H14 1.086
B8: C7 1.597, O9 1.357, O10 1.354
O9: B8 1.357, H15 0.960
O10: B8 1.354, H16 0.965

Double bonds: O1=C2, C5=O6